Geometry, computed (gas phase, Å, at the energy minimum)

**CO[C@H]1C[C@H](CO)CCC1=O, C8H14O3**

Rotational constants (GHz): 1.844, 0.741, 0.643

25
C8H14O3
C 0.409 2.615 0.490
H -2.721 -0.878 0.266
C 0.055 1.218 0.022
O 0.885 -1.213 -1.339
O -0.991 -2.521 1.114
H -1.709 -0.589 -1.165
C -1.735 -0.569 -0.072
C -1.372 0.839 0.415
H -1.465 0.884 1.501
O 0.345 2.648 1.912
H 1.523 -3.181 -1.455
H 0.582 3.528 2.206
H -2.078 1.562 0.002
C 0.727 -1.211 0.070
H 2.066 0.442 0.269
H 0.129 1.220 -1.069
H -0.294 3.335 0.060
H 1.007 0.195 1.658
H 1.416 2.871 0.147
H 1.382 -1.959 0.528
H 0.947 -2.418 -2.956
C 1.046 0.189 0.567
C 0.776 -2.511 -1.888
H -0.215 -2.942 -1.719
C -0.715 -1.555 0.436

**CO[C@H]1C[C@@H](CO)CCC1=O, C8H14O3**

Rotational constants (GHz): 1.459, 1.047, 0.816

25
C8H14O3
H 3.013 0.679 -0.694
C 0.462 -1.396 0.468
H -1.679 -1.692 0.370
C 1.111 0.875 1.374
H -2.766 0.605 -1.090
O -2.270 0.283 1.763
H 0.416 -1.874 1.449
H -2.316 -0.045 -2.683
C -2.355 -0.257 -1.619
H 1.104 0.565 2.422
O -1.027 -0.540 -1.206
H -0.605 2.181 1.720
H -0.258 1.828 0.013
C -1.284 0.289 1.058
H 1.838 1.683 1.285
H 0.426 0.459 -1.744
O 1.261 0.932 -1.632
H 2.377 -0.800 -1.411
H -2.999 -1.120 -1.439
H 0.721 -2.173 -0.255
C 1.551 -0.312 0.510
C 2.101 0.104 -0.855
C -0.285 1.411 1.021
H 2.409 -0.775 1.009
C -0.946 -0.906 0.166

**CC(C)c1ccc2ocnc2c1, C10H11NO**

Rotational constants (GHz): 2.557, 0.554, 0.504

23
C10H11NO
H 0.340 -2.418 -2.005
C -1.409 -1.783 -0.903
H 2.821 0.227 0.883
H 2.047 3.112 0.058
H 1.694 -0.581 -1.040
O -2.370 -2.685 -1.274
H 2.130 1.759 -1.067
C -1.225 0.145 0.533
H -1.666 0.844 1.231
H -4.359 -2.859 -0.723
C -3.467 -2.276 -0.576
C -1.983 -0.890 -0.010
C 2.144 0.790 1.526
H 2.714 1.597 1.985
C -0.088 -1.714 -1.307
N -3.323 -1.244 0.177
C 0.974 1.352 0.721
C 0.654 -0.678 -0.756
C 0.108 0.249 0.155
H 0.345 1.933 1.400
H 0.649 2.707 -0.947
H 1.795 0.122 2.313
C 1.476 2.290 -0.375